# Reaction energies (computed, gas phase, 298.15 K, ±0.9 kcal/mol)

reaction	type	ΔH (kcal/mol)	Gibbs energy of reaction (kcal/mol)
CN(C)c1cc(NC(=O)CC#N)cc([N+](=O)[O-])c1 + O = CN(C)c1cccc(NC(=O)CC#N)c1 + O[N+](=O)[O-]	reverse of the nitration of the aromatic ring with nitric acid	30.8	29.5
CN(C)c1cccc(NC(=O)CC(=O)O)c1Cl + Cl = CN(C)c1cccc(NC(=O)CC(=O)O)c1 + ClCl	reverse of the chlorination of the aromatic ring	26.4	24.9
CN(CCl)c1cccc(NC(=O)CC(F)(F)F)c1 + Cl = CN(C)c1cccc(NC(=O)CC(F)(F)F)c1 + ClCl	reverse of the chlorination of a saturated carbon	33.1	32.2
CN(C)c1cccc(NC(=O)CC=NO)c1 + O = CN(C)c1cccc(NC(=O)CC=O)c1 + NO	reverse of the oxime formation	13.7	11.6
CN(CCl)c1cccc(NC(=O)CCN)c1 + Cl = CN(C)c1cccc(NC(=O)CCN)c1 + ClCl	reverse of the chlorination of a saturated carbon	33.6	32.7
CN(C)c1ccc([N+](=O)[O-])c(NC(=O)CF)c1 + O = CN(C)c1cccc(NC(=O)CF)c1 + O[N+](=O)[O-]	reverse of the nitration of the aromatic ring with nitric acid	32.6	31.3